**Enthalpies of isomers, computed (gas phase, 298.15 K)**

C7H4ClN (±0.4 kcal/mol):

isomer: ΔH relative to the lowest isomer listed (kcal/mol)
- C#Cc1ncccc1Cl: 39.4
- C#Cc1ccc(Cl)cn1: 38.6
- C#Cc1cc(Cl)ccn1: 38.0
- C#Cc1cncc(Cl)c1: 38.0
- C#Cc1cccc(Cl)n1: 36.5
- C#Cc1cccnc1Cl: 36.4
- C#Cc1ccnc(Cl)c1: 35.8
- N#Cc1ccccc1Cl: 0.0

C6H9N3O (±0.5 kcal/mol):

- OCC[C@H]1Cc2nn[nH]c21: 42.3
- CN(C)c1cc(O)cnn1: 2.8
- C[C@H](N)Oc1ccnnc1: 1.3
- N[C@H](CO)c1cccnn1: 0.0

C6H9NO5S (±0.2 kcal/mol):

- CS(=O)(=O)[C@H]1C(=O)N[C@H]1CC(=O)O: 0.6
- CS(=O)(=O)[C@H]1C(=O)N[C@@H]1CC(=O)O: 0.0

C13H15FO (±0.2 kcal/mol):

- COc1ccc([C@H]2C=CCC[C@H]2F)cc1: 1.0
- COc1ccc([C@H]2C=CCC[C@@H]2F)cc1: 0.0

C14H24ClN3O2S3 (±0.3 kcal/mol):

- CSC[C@]12CC[C@H](Cl)[C@@H]1[C@H](C)S[C@H](S/C(=N/O)NC(C)=O)[C@@H]2N: 7.5
- CSC[C@]12CC[C@H](Cl)[C@H]1[C@H](C)S[C@H](S/C(=N\O)NC(C)=O)[C@H]2N: 3.8
- CSC[C@]12CC[C@@H](Cl)[C@H]1[C@H](C)S[C@H](S/C(=N/O)NC(C)=O)[C@H]2N: 2.9
- CSC[C@]12CC[C@H](Cl)[C@H]1[C@@H](C)S[C@@H](S/C(=N/O)NC(C)=O)[C@@H]2N: 0.0

C10H16N2OS2 (±0.2 kcal/mol):

- O=C(N[C@H]1CCSC1)[C@H]1C[C@@H]2NC[C@H]2S1: 25.0
- O=C(N[C@H]1CCSC1)[C@H]1C[C@H]2NC[C@@H]2S1: 24.9
- O=C(N[C@H]1CCSC1)[C@H]1C[C@@H]2NC[C@@H]2S1: 2.3
- O=C(N[C@H]1CCSC1)[C@H]1C[C@H]2NC[C@H]2S1: 0.0

C14H19F3N4OS2 (±0.3 kcal/mol):

- CC(C)[C@]1(SCc2nncc(S)c2NC=O)C[C@H](C(F)(F)F)CN1: 2.7
- CC(C)[C@]1(SCc2nncc(S)c2NC=O)C[C@@H](C(F)(F)F)CN1: 0.0

C13H18O4 (±0.7 kcal/mol):

- COC(COC(C)=O)(Cc1ccccc1)OC: 8.6
- C[C@H](CCCO)OC(=O)COc1ccccc1: 6.2
- COc1ccc(COC(=O)OCC(C)C)cc1: 0.0